Electron affinities of radicals (computed, gas phase, 298.15 K, machine-learned potential, ±0.6 kcal/mol)

radical,anion,electron affinity (kcal/mol)
Nc1cccc(C(=O)N[CH]C(=O)O)c1,Nc1cccc(C(=O)N[CH-]C(=O)O)c1,42.6
C=CC1CCCCC1[S],C=CC1CCCCC1[S-],51.2
[S]C1C=CCC=C1,[S-]C1C=CCC=C1,51.3
[NH]c1cccc(C(=O)NCC(=O)O)c1,[NH-]c1cccc(C(=O)NCC(=O)O)c1,53.1
COC(=O)c1nccc(C[O])n1,COC(=O)c1nccc(C[O-])n1,60.3
O=C([N]c1ccc2cnccc2c1)n1ccnc1,O=C([N-]c1ccc2cnccc2c1)n1ccnc1,85.2
Nc1cccc(C(=O)[N]CC(=O)O)c1,Nc1cccc(C(=O)[N-]CC(=O)O)c1,87.2
Nc1cccc(C(=O)NCC([O])=O)c1,Nc1cccc(C(=O)NCC(=O)[O-])c1,94.3